Electron affinities of radicals, computed (isolated molecules, 298.15 K, ±0.4 kcal/mol):

radical,anion,electron affinity (kcal/mol)
CCC([O])CBr,CCC([O-])CBr,58.9